Bonds broken and formed (calculated, isolated molecules, 298.15 K, bond dissociation enthalpies in kJ/mol, ±2 kJ/mol)

CC(=O)OCC(C)(C)C(C)=O + methane, C -> CC(=O)OCC(C)(C)C + acetaldehyde, CC=O
Broken: C-C in CC(=O)OCC(C)(C)C(C)=O 337.2, C-H in methane, C 438.0
Formed: C-C in CC(=O)OCC(C)(C)C 369.2, C-H in acetaldehyde, CC=O 372.9
ΔH = 775.2 - 742.1 = 33.1 kJ/mol